Bond dissociation enthalpy by substituent, calculated (gas phase, 298.15 K, from a machine-learned potential, ±0.5 kcal/mol)

substituent: molecule, product, bond dissociation enthalpy (kcal/mol)
methylsulfinyl: CS(=O)CO[SiH2]c1cccs1, CS(=O)CO[SiH]c1cccs1 + [H], 92.9
2-hydroxyethyl: OCCCO[SiH2]c1cccs1, OCCCO[SiH]c1cccs1 + [H], 93.2
H: CO[SiH2]c1cccs1, CO[SiH]c1cccs1 + [H], 93.7
silyl: [SiH3]CO[SiH2]c1cccs1, [SiH3]CO[SiH]c1cccs1 + [H], 93.8
vinyl: C=CCO[SiH2]c1cccs1, C=CCO[SiH]c1cccs1 + [H], 93.9
oxiranyl: c1csc([SiH2]OCC2CO2)c1, c1csc([SiH]OCC2CO2)c1 + [H], 94.7